**Reaction enthalpies from bond strengths (calculated, isolated molecules, 298.15 K, bond dissociation enthalpies in kcal/mol, from a machine-learned potential, ±0.6 kcal/mol)**

N#CC(Cc1cccs1)C(F)(F)F + hydrogen, [H][H] → thiophene, c1ccsc1 + CC(C#N)C(F)(F)F; broken C-C in N#CC(Cc1cccs1)C(F)(F)F 109.5, H-H in hydrogen, [H][H] 104.1; formed C-H in thiophene, c1ccsc1 117.9, C-H in CC(C#N)C(F)(F)F 104.1; ΔH 213.6 - 222.0 = -8.4 kcal/mol